## Bond lengths and angles (calculated, gas phase, atoms numbered as in the SMILES, hydrogens last)

### CN[C@H]1C[C@H]2O[C@H](CC[C@@H]3CNC[C@@H](NO)C3)CC[C@@H]2N1

bond	length (Å)
C1-N2	1.458
N2-C3	1.448
C3-C4	1.545
C4-C5	1.514
C5-O6	1.413
O6-C7	1.439
C7-C8	1.519
C8-C9	1.524
C9-C10	1.530
C10-C11	1.536
C11-N12	1.456
N12-C13	1.456
C13-C14	1.525
C14-N15	1.459
N15-O16	1.441
C14-C17	1.523
C7-C18	1.527
C18-C19	1.542
C19-C20	1.519
C20-N21	1.459
N21-C3	1.494
C20-C5	1.518
C17-C10	1.531

angle	value (degrees)
C1-N2-C3	114.7
N2-C3-C4	112.0
N2-C3-N21	114.5
C4-C3-N21	106.3
C3-C4-C5	103.2
C4-C5-O6	114.4
C4-C5-C20	101.8
O6-C5-C20	112.4
C5-O6-C7	113.1
O6-C7-C8	106.4
O6-C7-C18	111.9
C8-C7-C18	113.9
C7-C8-C9	113.9
C8-C9-C10	113.1

### CN[C@H]1C[C@@H]2O[C@@H](CC[C@@H]3CNC[C@H](NO)C3)CC[C@H]2N1

bond	length (Å)
C1-N2	1.453
N2-C3	1.458
C3-C4	1.539
C4-C5	1.512
C5-O6	1.407
O6-C7	1.436
C7-C8	1.527
C8-C9	1.522
C9-C10	1.530
C10-C11	1.532
C11-N12	1.460
N12-C13	1.455
C13-C14	1.529
C14-N15	1.465
N15-O16	1.440
C14-C17	1.526
C7-C18	1.534
C18-C19	1.534
C19-C20	1.512
C20-N21	1.460
N21-C3	1.475
C20-C5	1.516
C17-C10	1.535

angle	value (degrees)
C1-N2-C3	112.9
N2-C3-C4	110.3
N2-C3-N21	108.4
C4-C3-N21	105.8
C3-C4-C5	100.4
C4-C5-O6	115.5
C4-C5-C20	101.7
O6-C5-C20	111.8
C5-O6-C7	111.0
O6-C7-C8	112.3
O6-C7-C18	111.5
C8-C7-C18	112.6
C7-C8-C9	112.7
C8-C9-C10	113.8

### CS(=O)(=O)c1cccc(/C=C\CF)c1

bond	length (Å)
C1-S2	1.767
S2=O3	1.434
S2=O4	1.433
S2-C5	1.766
C5:C6	1.390
C6:C7	1.391
C7:C8	1.389
C8:C9	1.400
C9-C10	1.469
C10=C11	1.339
C11-C12	1.492
C12-F13	1.389
C9:C14	1.397
C14:C5	1.390

angle	value (degrees)
C1-S2-O3	107.7
C1-S2-O4	107.6
C1-S2-C5	103.5
O3-S2-O4	120.8
O3-S2-C5	107.8
O4-S2-C5	108.0
S2-C5-C6	119.4
S2-C5-C14	118.8
C6-C5-C14	121.7
C5-C6-C7	118.5
C6-C7-C8	120.2
C7-C8-C9	121.4
C8-C9-C10	119.5
C8-C9-C14	118.3

### O=N[C@H](CC1CC1)c1ccccc1

bond	length (Å)
O1=N2	1.206
N2-C3	1.498
C3-C4	1.529
C4-C5	1.504
C5-C6	1.500
C6-C7	1.506
C3-C8	1.503
C8:C9	1.393
C9:C10	1.391
C10:C11	1.390
C11:C12	1.391
C12:C13	1.389
C7-C5	1.502
C13:C8	1.396

angle	value (degrees)
O1-N2-C3	113.3
N2-C3-C4	106.4
N2-C3-C8	107.7
C4-C3-C8	113.5
C3-C4-C5	111.7
C4-C5-C6	119.1
C4-C5-C7	118.9
C6-C5-C7	60.2
C5-C6-C7	60.0
C6-C7-C5	59.8
C3-C8-C9	120.1
C3-C8-C13	120.8
C9-C8-C13	119.2
C8-C9-C10	120.6

### C#CCC(=O)/C=C\CC

bond	length (Å)
C1#C2	1.205
C2-C3	1.459
C3-C4	1.528
C4=O5	1.214
C4-C6	1.476
C6=C7	1.342
C7-C8	1.495
C8-C9	1.530

angle	value (degrees)
C1-C2-C3	178.5
C2-C3-C4	113.1
C3-C4-O5	119.8
C3-C4-C6	116.1
O5-C4-C6	124.1
C4-C6-C7	124.9
C6-C7-C8	127.5
C7-C8-C9	111.1

### C[Si](C)(CB(O)O)[C@H]1C[C@H]2CC[C@H]2[C@@H](C(=O)Nc2ccncn2)S1

bond	length (Å)
C1-Si2	1.869
Si2-C3	1.865
Si2-C4	1.875
C4-B5	1.563
B5-O6	1.367
B5-O7	1.370
Si2-C8	1.892
C8-C9	1.528
C9-C10	1.528
C10-C11	1.548
C11-C12	1.547
C12-C13	1.543
C13-C14	1.527
C14-C15	1.519
C15=O16	1.215
C15-N17	1.371
N17-C18	1.387
C18:C19	1.395
C19:C20	1.384
C20:N21	1.338
N21:C22	1.330
C22:N23	1.330
C14-S24	1.816
S24-C8	1.810
C13-C10	1.551
N23:C18	1.335

angle	value (degrees)
C1-Si2-C3	110.2
C1-Si2-C4	110.0
C1-Si2-C8	108.0
C3-Si2-C4	110.7
C3-Si2-C8	110.0
C4-Si2-C8	107.9
Si2-C4-B5	112.1
C4-B5-O6	119.0
C4-B5-O7	124.4
O6-B5-O7	116.6
Si2-C8-C9	114.6
Si2-C8-S24	108.4
C9-C8-S24	110.0
C8-C9-C10	113.3